**Reaction enthalpies from bond strengths (calculated, gas phase, 298.15 K, bond dissociation enthalpies in kcal/mol, machine-learned potential, ±0.6 kcal/mol)**

C=CC(OC(C)=O)c1ccc(OC)cc1 + hydrogen peroxide (OO) → C=CC(O)OC(C)=O + COc1ccc(O)cc1: ΔH -59.2 kcal/mol
  broken: C-C in C=CC(OC(C)=O)c1ccc(OC)cc1 88.0, O-O in hydrogen peroxide (OO) 50.1
  formed: C-O in C=CC(O)OC(C)=O 86.5, C-O in COc1ccc(O)cc1 110.8

C=CC(=O)CC(=O)c1ccc(C(F)(F)F)cc1 + ammonia (N) → C=CC(N)=O + CC(=O)c1ccc(C(F)(F)F)cc1: ΔH -9.8 kcal/mol
  broken: C-C in C=CC(=O)CC(=O)c1ccc(C(F)(F)F)cc1 77.8, N-H in ammonia (N) 107.2
  formed: C-N in C=CC(N)=O 98.2, C-H in CC(=O)c1ccc(C(F)(F)F)cc1 96.6

C#CN1CC(CN)CC1=O + hydrogen sulfide (S) → C#CN1CC(S)CC1=O + methylamine (CN): ΔH 7.9 kcal/mol
  broken: C-C in C#CN1CC(CN)CC1=O 81.5, S-H in hydrogen sulfide (S) 90.9
  formed: C-S in C#CN1CC(S)CC1=O 71.8, C-H in methylamine (CN) 92.7